Bond lengths and angles (calculated, isolated molecules, atoms numbered as in the SMILES, hydrogens last)

**CP(C)[C@@H]1CCCCN1**

| bond | length (Å) |
| --- | --- |
| C1-P2 | 1.840 |
| P2-C3 | 1.837 |
| P2-C4 | 1.854 |
| C4-C5 | 1.527 |
| C5-C6 | 1.525 |
| C6-C7 | 1.524 |
| C7-C8 | 1.519 |
| C8-N9 | 1.463 |
| N9-C4 | 1.460 |

| angle | value (degrees) |
| --- | --- |
| C1-P2-C3 | 99.0 |
| C1-P2-C4 | 100.4 |
| C3-P2-C4 | 101.2 |
| P2-C4-C5 | 109.9 |
| P2-C4-N9 | 114.4 |
| C5-C4-N9 | 108.9 |
| C4-C5-C6 | 110.7 |
| C5-C6-C7 | 110.3 |
| C6-C7-C8 | 110.1 |
| C7-C8-N9 | 109.8 |
| C8-N9-C4 | 112.0 |

**COc1cccc(OCBr)c1**

| bond | length (Å) |
| --- | --- |
| C1-O2 | 1.415 |
| O2-C3 | 1.357 |
| C3:C4 | 1.399 |
| C4:C5 | 1.380 |
| C5:C6 | 1.398 |
| C6:C7 | 1.384 |
| C7-O8 | 1.377 |
| O8-C9 | 1.374 |
| C9-Br10 | 1.969 |
| C7:C11 | 1.396 |
| C11:C3 | 1.387 |

| angle | value (degrees) |
| --- | --- |
| C1-O2-C3 | 117.1 |
| O2-C3-C4 | 115.7 |
| O2-C3-C11 | 124.0 |
| C4-C3-C11 | 120.3 |
| C3-C4-C5 | 119.4 |
| C4-C5-C6 | 121.6 |
| C5-C6-C7 | 118.0 |
| C6-C7-O8 | 124.3 |
| C6-C7-C11 | 121.8 |
| O8-C7-C11 | 113.9 |
| C7-O8-C9 | 118.4 |
| O8-C9-Br10 | 113.3 |
| C7-C11-C3 | 119.1 |

**CSc1ccc2cccc(N(C)C)c2c1**

| bond | length (Å) |
| --- | --- |
| C1-S2 | 1.794 |
| S2-C3 | 1.756 |
| C3:C4 | 1.420 |
| C4:C5 | 1.366 |
| C5:C6 | 1.419 |
| C6:C7 | 1.415 |
| C7:C8 | 1.369 |
| C8:C9 | 1.411 |
| C9:C10 | 1.378 |
| C10-N11 | 1.418 |
| N11-C12 | 1.450 |
| N11-C13 | 1.460 |
| C10:C14 | 1.432 |
| C14:C15 | 1.419 |
| C15:C3 | 1.374 |
| C14:C6 | 1.416 |

| angle | value (degrees) |
| --- | --- |
| C1-S2-C3 | 102.4 |
| S2-C3-C4 | 115.5 |
| S2-C3-C15 | 124.7 |
| C4-C3-C15 | 119.8 |
| C3-C4-C5 | 120.2 |
| C4-C5-C6 | 121.3 |
| C5-C6-C7 | 121.4 |
| C5-C6-C14 | 118.6 |
| C7-C6-C14 | 120.0 |
| C6-C7-C8 | 120.0 |
| C7-C8-C9 | 120.5 |
| C8-C9-C10 | 121.2 |
| C9-C10-N11 | 122.8 |
| C9-C10-C14 | 119.2 |

**C=C(C)C(=O)/C=C\[C@@H](O)C(C)(C)C**

| bond | length (Å) |
| --- | --- |
| C1=C2 | 1.339 |
| C2-C3 | 1.497 |
| C2-C4 | 1.490 |
| C4=O5 | 1.226 |
| C4-C6 | 1.481 |
| C6=C7 | 1.341 |
| C7-C8 | 1.510 |
| C8-O9 | 1.420 |
| C8-C10 | 1.534 |
| C10-C11 | 1.527 |
| C10-C12 | 1.527 |
| C10-C13 | 1.528 |

| angle | value (degrees) |
| --- | --- |
| C1-C2-C3 | 123.1 |
| C1-C2-C4 | 121.1 |
| C3-C2-C4 | 115.8 |
| C2-C4-O5 | 118.9 |
| C2-C4-C6 | 119.7 |
| O5-C4-C6 | 121.4 |
| C4-C6-C7 | 123.6 |
| C6-C7-C8 | 125.3 |
| C7-C8-O9 | 109.6 |
| C7-C8-C10 | 113.5 |
| O9-C8-C10 | 108.6 |
| C8-C10-C11 | 109.0 |
| C8-C10-C12 | 111.2 |
| C8-C10-C13 | 108.2 |